**Conformers, calculated (gas phase, atoms numbered as in the SMILES, hydrogens last, machine-learned potential, ±0.004 eV)**

N[C@H]1CCC[C@@H](B(O)O)C1:

conformer: shape, relative energy (eV)
- 1: H11-N1-C2-C3 59°; C5-C6-B7-O8 135°; C6-B7-O8-H21 -1°; C6-B7-O9-H22 -179°; N1 on C2 equatorial; B7 on C6 equatorial, 0.000
- 2: H11-N1-C2-C3 176°; C5-C6-B7-O8 -60°; C6-B7-O8-H21 0°; C6-B7-O9-H22 0°; N1 on C2 equatorial; B7 on C6 equatorial, 0.089
- 3: H11-N1-C2-C3 59°; C5-C6-B7-O8 10°; C6-B7-O8-H21 178°; C6-B7-O9-H22 -178°; N1 on C2 equatorial; B7 on C6 equatorial, 0.129
- 4: H11-N1-C2-C3 180°; C5-C6-B7-O8 -66°; C6-B7-O8-H21 179°; C6-B7-O9-H22 -179°; N1 on C2 equatorial; B7 on C6 equatorial, 0.139
- 5: H11-N1-C2-C3 55°; C5-C6-B7-O8 -107°; C6-B7-O8-H21 179°; C6-B7-O9-H22 -178°; N1 on C2 equatorial; B7 on C6 equatorial, 0.148

N[C@H]1CCC[C@H](C(F)(F)F)[C@H](Nc2cc(CO)ns2)C1:

- 1: H21-N1-C2-C3 169°; C5-C6-C7-F8 -51°; C6-C11-N12-C13 161°; C11-N12-C13-C14 -12°; C14-C15-C16-O17 179°; hydrogen bond O17-H···N18 2.04 Å, 0.000
- 2: H21-N1-C2-C3 -61°; C5-C6-C7-F8 179°; C6-C11-N12-C13 154°; C11-N12-C13-C14 159°; C14-C15-C16-O17 -179°; hydrogen bond O17-H···N18 2.04 Å, 0.076
- 3: H21-N1-C2-C3 179°; C5-C6-C7-F8 67°; C6-C11-N12-C13 163°; C11-N12-C13-C14 -18°; C14-C15-C16-O17 177°; hydrogen bond O17-H···N18 2.04 Å, 0.084
- 4: H21-N1-C2-C3 60°; C5-C6-C7-F8 -64°; C6-C11-N12-C13 68°; C11-N12-C13-C14 -155°; C14-C15-C16-O17 179°; hydrogen bond O17-H···N18 2.04 Å, 0.119
- 5: H21-N1-C2-C3 -67°; C5-C6-C7-F8 -68°; C6-C11-N12-C13 157°; C11-N12-C13-C14 -161°; C14-C15-C16-O17 17°, 0.151

N[C@H]1CCC[C@H](C(F)(F)F)[C@@H](Nc2cc(CO)ns2)C1:

- 1: H21-N1-C2-C3 167°; C5-C6-C7-F8 62°; C6-C11-N12-C13 -82°; C11-N12-C13-C14 9°; C14-C15-C16-O17 180°; hydrogen bond N12-H···N1 2.02 Å; hydrogen bond O17-H···N18 2.04 Å, 0.000
- 2: H21-N1-C2-C3 -62°; C5-C6-C7-F8 58°; C6-C11-N12-C13 59°; C11-N12-C13-C14 -149°; C14-C15-C16-O17 176°; hydrogen bond O17-H···N18 2.05 Å, 0.141
- 3: H21-N1-C2-C3 173°; C5-C6-C7-F8 54°; C6-C11-N12-C13 -166°; C11-N12-C13-C14 17°; C14-C15-C16-O17 -174°; hydrogen bond O17-H···N18 2.05 Å, 0.149
- 4: H21-N1-C2-C3 55°; C5-C6-C7-F8 -66°; C6-C11-N12-C13 -164°; C11-N12-C13-C14 -164°; C14-C15-C16-O17 -42°, 0.187
- 5: H21-N1-C2-C3 173°; C5-C6-C7-F8 -62°; C6-C11-N12-C13 -163°; C11-N12-C13-C14 -161°; C14-C15-C16-O17 47°, 0.190

N[C@H]1CCC[C@@H](C(F)(F)F)[C@@H](Nc2cc(CO)ns2)C1:

- 1: H21-N1-C2-C3 50°; C5-C6-C7-F8 54°; C6-C11-N12-C13 -153°; C11-N12-C13-C14 -159°; C14-C15-C16-O17 177°; hydrogen bond N12-H···N1 2.19 Å; hydrogen bond O17-H···N18 2.04 Å, 0.000
- 2: H21-N1-C2-C3 53°; C5-C6-C7-F8 67°; C6-C11-N12-C13 -127°; C11-N12-C13-C14 -159°; C14-C15-C16-O17 -77°; hydrogen bond N12-H···N1 2.09 Å, 0.033
- 3: H21-N1-C2-C3 51°; C5-C6-C7-F8 177°; C6-C11-N12-C13 -154°; C11-N12-C13-C14 -153°; C14-C15-C16-O17 63°; hydrogen bond N12-H···N1 2.16 Å, 0.063
- 4: H21-N1-C2-C3 46°; C5-C6-C7-F8 179°; C6-C11-N12-C13 -126°; C11-N12-C13-C14 24°; C14-C15-C16-O17 -30°; hydrogen bond N12-H···N1 2.13 Å, 0.109
- 5: H21-N1-C2-C3 -60°; C5-C6-C7-F8 -66°; C6-C11-N12-C13 -163°; C11-N12-C13-C14 17°; C14-C15-C16-O17 179°; hydrogen bond O17-H···N18 2.04 Å, 0.130

N[C@H]1CCC[C@H](C(F)F)C[C@H]1N(C(=O)O)C(=O)c1nnns1:

- 1: H23-N1-C2-C3 175°; C5-C6-C7-F8 -62°; C10-C11-N12-C13 -131°; C11-N12-C13-O14 -159°; N12-C13-O15-H37 -179°; hydrogen bond N1-H···O17 2.09 Å, 0.000
- 2: H23-N1-C2-C3 -41°; C5-C6-C7-F8 -64°; C10-C11-N12-C13 59°; C11-N12-C13-O14 3°; N12-C13-O15-H37 -3°; hydrogen bond O15-H···O17 1.61 Å, 0.003
- 3: H23-N1-C2-C3 147°; C5-C6-C7-F8 -60°; C10-C11-N12-C13 -135°; C11-N12-C13-O14 168°; N12-C13-O15-H37 177°, 0.031
- 4: H23-N1-C2-C3 63°; C5-C6-C7-F8 67°; C10-C11-N12-C13 58°; C11-N12-C13-O14 -29°; N12-C13-O15-H37 175°, 0.084
- 5: H23-N1-C2-C3 -74°; C5-C6-C7-F8 -53°; C10-C11-N12-C13 53°; C11-N12-C13-O14 -25°; N12-C13-O15-H37 174°, 0.150

N[C@H]1CCC[C@@H](C(F)F)C[C@H]1N(C(=O)O)C(=O)c1nnns1:

- 1: H23-N1-C2-C3 177°; C5-C6-C7-F8 67°; C10-C11-N12-C13 -97°; C11-N12-C13-O14 -16°; N12-C13-O15-H37 175°, 0.000
- 2: H23-N1-C2-C3 55°; C5-C6-C7-F8 62°; C10-C11-N12-C13 -154°; C11-N12-C13-O14 -161°; N12-C13-O15-H37 -179°, 0.041
- 3: H23-N1-C2-C3 165°; C5-C6-C7-F8 -177°; C10-C11-N12-C13 -145°; C11-N12-C13-O14 15°; N12-C13-O15-H37 -178°, 0.059
- 4: H23-N1-C2-C3 -171°; C5-C6-C7-F8 -62°; C10-C11-N12-C13 -151°; C11-N12-C13-O14 -161°; N12-C13-O15-H37 -179°; hydrogen bond N1-H···O17 2.13 Å, 0.061
- 5: H23-N1-C2-C3 165°; C5-C6-C7-F8 -56°; C10-C11-N12-C13 54°; C11-N12-C13-O14 -25°; N12-C13-O15-H37 173°, 0.063